# Tautomeric equilibria (calculated, isolated molecules, 298.15 K, machine-learned potential, ±0.02 eV)

| tautomer A | tautomer B | ΔH (A to B) (eV) | ΔG (A to B) (eV) | B at equilibrium (%) |
| --- | --- | --- | --- | --- |
| COC(=O)C=NOC(=O)Cc1ccc(C#N)cc1 | COC(=O)C=NOC(O)=Cc1ccc(C#N)cc1 | 0.676 | 0.676 | <1 |
| O=CCNC(=O)NC[N+](=O)[O-] | [O-][N+](O)=CN=C(O)NC=CO | 0.960 | 1.022 | <1 |
| O=CCNC(=O)NC[N+](=O)[O-] | O=CCNC(O)=NC[N+](=O)[O-] | 0.613 | 0.647 | <1 |
| O=CCNC(=O)NC[N+](=O)[O-] | O=CCNC(O)=NC=[N+]([O-])O | 0.793 | 0.818 | <1 |
| O=CCNC(=O)NC[N+](=O)[O-] | O=CCNC(=O)NC=[N+]([O-])O | 0.455 | 0.429 | <1 |